Enthalpies of isomers (computed, gas phase, 298.15 K, ±0.2 kcal/mol)

C4H7BF3NO2:

{"isomer": "C/N=C(\\CB(O)O)C(F)(F)F", "enthalpy_above_the_lowest_of_these_kcal_per_mol": 1.4}
{"isomer": "C/N=C(/CB(O)O)C(F)(F)F", "enthalpy_above_the_lowest_of_these_kcal_per_mol": 0.0}

C9H16O:

{"isomer": "C=C[C@@H]1CC[C@H](CO)CC1", "enthalpy_above_the_lowest_of_these_kcal_per_mol": 1.7}
{"isomer": "C=C[C@@H]1CC[C@@H](CO)CC1", "enthalpy_above_the_lowest_of_these_kcal_per_mol": 0.0}

C15H25NO5S:

{"isomer": "C[C@H]1C[C@H]2O[C@@H](O)O[C@]2([C@@H](O)[C@@H]2[C@H]3CN[C@@H](CCO)S[C@H]32)C1", "enthalpy_above_the_lowest_of_these_kcal_per_mol": 23.2}
{"isomer": "C[C@H]1C[C@H]2O[C@H](O)O[C@]2([C@@H](O)[C@H]2[C@@H]3CN[C@H](CCO)S[C@@H]32)C1", "enthalpy_above_the_lowest_of_these_kcal_per_mol": 22.4}
{"isomer": "C[C@H]1C[C@H]2O[C@H](O)O[C@@]2([C@@H](O)[C@@H]2[C@H]3CN[C@H](CCO)S[C@H]32)C1", "enthalpy_above_the_lowest_of_these_kcal_per_mol": 0.0}